Conformers (calculated, isolated molecules, atoms numbered as in the SMILES, hydrogens last, machine-learned potential, ±0.004 eV)

COC(=O)CC(=O)F:

{"conformer": "1", "shape": "C1-O2-C3-O4 -1°; O2-C3-C5-C6 -33°; C3-C5-C6-O7 121°", "energy_above_the_lowest_ev": 0.000}
{"conformer": "2", "shape": "C1-O2-C3-O4 1°; O2-C3-C5-C6 -170°; C3-C5-C6-O7 -110°", "energy_above_the_lowest_ev": 0.003}

13
COC(=O)CC(=O)F conformer 1, 0.000 eV
C 1.463 1.348 0.877
O 0.651 0.564 -0.009
C 0.039 -0.474 0.568
O 0.148 -0.776 1.725
C -0.779 -1.251 -0.440
C -1.373 -0.384 -1.508
O -1.222 -0.444 -2.677
F -2.195 0.536 -0.963
H 1.836 2.168 0.276
H 0.863 1.714 1.704
H 2.281 0.747 1.263
H -1.574 -1.759 0.100
H -0.139 -1.991 -0.915

13
COC(=O)CC(=O)F conformer 2, 0.003 eV
C 1.910 -1.346 0.502
O 1.268 -0.207 -0.093
C -0.060 -0.188 0.053
O -0.698 -1.021 0.637
C -0.647 1.016 -0.649
C -2.092 1.187 -0.290
O -3.038 1.018 -0.973
F -2.217 1.611 0.981
H 2.967 -1.214 0.309
H 1.544 -2.261 0.047
H 1.711 -1.371 1.570
H -0.084 1.904 -0.370
H -0.564 0.872 -1.724

CP(C)CC(=O)F:

{"conformer": "1", "shape": "C1-P2-C4-C5 -74°; P2-C4-C5-O6 90°", "energy_above_the_lowest_ev": 0.000}
{"conformer": "2", "shape": "C1-P2-C4-C5 -52°; P2-C4-C5-O6 -1°", "energy_above_the_lowest_ev": 0.041}
{"conformer": "3", "shape": "C1-P2-C4-C5 53°; P2-C4-C5-O6 178°", "energy_above_the_lowest_ev": 0.160}

15
CP(C)CC(=O)F conformer 1, 0.000 eV
C -0.082 1.494 0.774
P -0.901 -0.075 0.298
C -0.240 -1.177 1.608
C 0.274 -0.598 -1.055
C 0.053 0.236 -2.267
O 0.577 1.258 -2.560
F -0.911 -0.283 -3.057
H -0.167 2.212 -0.040
H 0.973 1.348 1.009
H -0.589 1.907 1.645
H 0.844 -1.098 1.701
H -0.696 -0.903 2.559
H -0.510 -2.209 1.392
H 1.303 -0.470 -0.723
H 0.072 -1.642 -1.283

15
CP(C)CC(=O)F conformer 2, 0.041 eV
C -1.333 1.189 -0.309
P 0.479 0.985 -0.502
C 0.996 0.861 1.253
C 0.578 -0.787 -1.029
C -0.115 -1.840 -0.222
O -0.744 -1.754 0.776
F 0.057 -3.056 -0.799
H -1.525 2.198 0.053
H -1.812 1.093 -1.283
H -1.766 0.470 0.383
H 0.933 1.855 1.695
H 2.038 0.546 1.302
H 0.379 0.173 1.826
H 0.203 -0.863 -2.052
H 1.631 -1.070 -1.093

15
CP(C)CC(=O)F conformer 3, 0.160 eV
C -0.038 1.232 -1.336
P -0.318 1.039 0.466
C 1.368 0.594 1.034
C -1.197 -0.587 0.551
C -0.692 -1.861 -0.076
O -1.208 -2.923 -0.021
F 0.466 -1.719 -0.762
H -0.999 1.315 -1.844
H 0.534 0.416 -1.772
H 0.497 2.167 -1.494
H 1.830 -0.189 0.436
H 1.985 1.490 0.987
H 1.326 0.279 2.076
H -1.355 -0.818 1.606
H -2.200 -0.435 0.148